**Geometry, computed (isolated molecules, Å, at the energy minimum)**

**C=C[C@@H](CF)C[C@H](C=C)C(C)C, C11H19F**

Rotational constants (GHz): 1.079, 0.546, 0.510

31
C=C[C@@H](CF)C[C@H](C=C)C(C)C C11H19F
C 1.972 -0.084 1.364
H -1.754 -1.206 0.129
H 0.364 -2.404 -2.607
C 0.647 -2.152 -0.535
C -1.515 2.607 -1.053
H 2.380 -1.093 1.430
C -0.941 -0.588 0.522
H -3.442 0.188 1.340
C 2.559 0.112 -1.065
H 1.203 0.020 2.128
H 2.777 0.610 1.607
H -0.680 -1.008 1.495
H 0.922 -3.902 -1.679
H -0.792 3.206 -0.516
C -1.470 0.834 0.721
F -2.222 0.336 2.928
H 3.004 -0.884 -1.073
H 3.345 0.832 -0.837
H 1.062 1.227 -0.054
H -0.069 -0.381 -1.427
C 0.645 -2.858 -1.664
C 1.438 0.200 -0.036
H -0.692 1.470 1.150
H -1.884 2.996 -1.991
C -1.929 1.435 -0.574
C -2.634 0.829 1.696
H -2.650 0.853 -1.142
H 0.928 -2.644 0.391
H 2.189 0.319 -2.070
C 0.254 -0.707 -0.433
H -3.014 1.837 1.855

**C=C[C@@H](CF)C[C@@H](C=C)[C@@H]1CO1, C10H15FO**

Rotational constants (GHz): 1.118, 0.546, 0.492

27
C=C[C@@H](CF)C[C@@H](C=C)[C@@H]1CO1 C10H15FO
H -2.561 -0.649 2.397
H 0.364 0.206 3.005
C -0.053 -2.664 0.284
H -1.184 -0.317 0.410
F 3.023 1.580 -1.119
C -1.795 -0.159 2.985
H -1.020 -2.631 -0.202
H -1.862 -0.285 4.058
H -1.022 1.667 -1.835
C 1.800 1.671 -1.773
H 1.435 -1.643 1.341
H -0.421 -1.134 -2.920
C 0.624 0.847 0.279
C 0.832 0.641 -1.222
C -0.950 -0.201 -2.773
H -1.888 -0.071 -3.293
O -1.463 1.168 2.554
H 0.479 -3.604 0.272
H 0.135 1.811 0.447
H 1.260 -0.349 -1.396
H 1.598 0.889 0.771
H 1.424 2.684 -1.624
C 0.457 -1.583 0.870
C -0.225 -0.249 0.929
C -0.462 0.746 -1.973
H 1.982 1.505 -2.834
C -0.507 0.123 2.361

**C=C[C@@H](CF)C[C@H](C=C)[C@H]1CO1, C10H15FO**

Rotational constants (GHz): 1.260, 0.547, 0.484

27
C=C[C@@H](CF)C[C@H](C=C)[C@H]1CO1 C10H15FO
F 0.175 3.958 -0.595
C 0.163 1.593 -0.267
C -1.978 -1.604 1.429
H 1.817 1.665 2.805
C 0.303 2.742 -1.245
H 1.155 -4.027 -1.346
O -1.867 -0.177 1.369
C -1.550 -0.942 0.202
C 1.012 -3.157 -0.721
H -0.003 1.541 2.479
H 1.611 -3.083 0.177
H -2.990 -1.978 1.519
C 0.244 0.280 -1.058
H -0.472 2.696 -2.011
H 2.253 1.727 0.415
C 0.138 -2.206 -1.047
C -0.107 -0.966 -0.239
H -1.231 -2.091 2.043
C 1.005 1.620 2.094
H -0.443 -2.308 -1.960
H 0.515 -0.994 0.660
H -2.280 -0.837 -0.597
H -0.813 1.669 0.215
H 1.256 0.163 -1.456
C 1.232 1.657 0.783
H -0.429 0.330 -1.920
H 1.283 2.727 -1.727

**C=C[C@@H](CF)C[C@@H](C=C)CCl, C9H14ClF**

Rotational constants (GHz): 1.306, 0.485, 0.413

25
C=C[C@@H](CF)C[C@@H](C=C)CCl C9H14ClF
H -1.308 2.004 -2.776
H -0.053 -1.596 1.081
H 1.098 0.317 2.386
H 2.603 -1.643 -0.517
H 1.340 0.477 -0.676
C 2.525 -0.968 0.335
C 1.272 -0.121 0.236
H -2.484 -1.625 1.020
C -1.243 -0.317 -0.174
C 1.114 2.127 1.337
C -1.327 1.608 -1.772
H -1.434 2.314 -0.958
C 1.154 0.798 1.413
H -1.370 0.486 0.560
H 0.237 -1.805 -0.638
H -3.374 -0.696 -0.204
C -1.220 0.300 -1.541
F 3.655 -0.166 0.338
H -1.108 -0.386 -2.374
C -2.451 -1.226 0.010
H 1.028 2.739 2.223
C 0.061 -1.054 0.136
H 2.533 -1.552 1.258
H 1.176 2.632 0.382
Cl -2.424 -2.645 -1.085